# Effects of one substituent (computed, gas phase, 298.15 K, machine-learned potential, ±0.02 eV)

## Bond dissociation enthalpy

{"substituent": "dimethylamino", "molecule": "C#Cc1ccc2cc(N(C)C)oc2c1", "product": "C#Cc1[c]c2oc(N(C)C)cc2cc1 + [H]", "bond_dissociation_enthalpy_ev": 5.031}
{"substituent": "amino", "molecule": "C#Cc1ccc2cc(N)oc2c1", "product": "C#Cc1[c]c2oc(N)cc2cc1 + [H]", "bond_dissociation_enthalpy_ev": 5.036}
{"substituent": "tert-butyl", "molecule": "C#Cc1ccc2cc(C(C)(C)C)oc2c1", "product": "C#Cc1[c]c2oc(C(C)(C)C)cc2cc1 + [H]", "bond_dissociation_enthalpy_ev": 5.037}
{"substituent": "isopropyl", "molecule": "C#Cc1ccc2cc(C(C)C)oc2c1", "product": "C#Cc1[c]c2oc(C(C)C)cc2cc1 + [H]", "bond_dissociation_enthalpy_ev": 5.037}
{"substituent": "acetamido", "molecule": "C#Cc1ccc2cc(NC(C)=O)oc2c1", "product": "C#Cc1[c]c2oc(NC(C)=O)cc2cc1 + [H]", "bond_dissociation_enthalpy_ev": 5.038}
{"substituent": "benzyl", "molecule": "C#Cc1ccc2cc(Cc3ccccc3)oc2c1", "product": "C#Cc1[c]c2oc(Cc3ccccc3)cc2cc1 + [H]", "bond_dissociation_enthalpy_ev": 5.039}
{"substituent": "ethyl", "molecule": "C#Cc1ccc2cc(CC)oc2c1", "product": "C#Cc1[c]c2oc(CC)cc2cc1 + [H]", "bond_dissociation_enthalpy_ev": 5.039}
{"substituent": "cyclopropyl", "molecule": "C#Cc1ccc2cc(C3CC3)oc2c1", "product": "C#Cc1[c]c2oc(C3CC3)cc2cc1 + [H]", "bond_dissociation_enthalpy_ev": 5.040}
{"substituent": "methyl", "molecule": "C#Cc1ccc2cc(C)oc2c1", "product": "C#Cc1[c]c2oc(C)cc2cc1 + [H]", "bond_dissociation_enthalpy_ev": 5.040}
{"substituent": "aminomethyl", "molecule": "C#Cc1ccc2cc(CN)oc2c1", "product": "C#Cc1[c]c2oc(CN)cc2cc1 + [H]", "bond_dissociation_enthalpy_ev": 5.040}
{"substituent": "hydroxy", "molecule": "C#Cc1ccc2cc(O)oc2c1", "product": "C#Cc1[c]c2oc(O)cc2cc1 + [H]", "bond_dissociation_enthalpy_ev": 5.042}
{"substituent": "phenyl", "molecule": "C#Cc1ccc2cc(-c3ccccc3)oc2c1", "product": "C#Cc1[c]c2oc(-c3ccccc3)cc2cc1 + [H]", "bond_dissociation_enthalpy_ev": 5.043}
{"substituent": "hydroxymethyl", "molecule": "C#Cc1ccc2cc(CO)oc2c1", "product": "C#Cc1[c]c2oc(CO)cc2cc1 + [H]", "bond_dissociation_enthalpy_ev": 5.043}
{"substituent": "vinyl", "molecule": "C#Cc1ccc2cc(C=C)oc2c1", "product": "C#Cc1[c]c2oc(C=C)cc2cc1 + [H]", "bond_dissociation_enthalpy_ev": 5.045}
{"substituent": "methylthio", "molecule": "C#Cc1ccc2cc(SC)oc2c1", "product": "C#Cc1[c]c2oc(SC)cc2cc1 + [H]", "bond_dissociation_enthalpy_ev": 5.045}
{"substituent": "H", "molecule": "C#Cc1ccc2ccoc2c1", "product": "C#Cc1[c]c2occc2cc1 + [H]", "bond_dissociation_enthalpy_ev": 5.045}
{"substituent": "methoxy", "molecule": "C#Cc1ccc2cc(OC)oc2c1", "product": "C#Cc1[c]c2oc(OC)cc2cc1 + [H]", "bond_dissociation_enthalpy_ev": 5.046}
{"substituent": "acetoxy", "molecule": "C#Cc1ccc2cc(OC(C)=O)oc2c1", "product": "C#Cc1[c]c2oc(OC(C)=O)cc2cc1 + [H]", "bond_dissociation_enthalpy_ev": 5.048}
{"substituent": "carbamoyl", "molecule": "C#Cc1ccc2cc(C(N)=O)oc2c1", "product": "C#Cc1[c]c2oc(C(N)=O)cc2cc1 + [H]", "bond_dissociation_enthalpy_ev": 5.049}
{"substituent": "acetyl", "molecule": "C#Cc1ccc2cc(C(C)=O)oc2c1", "product": "C#Cc1[c]c2oc(C(C)=O)cc2cc1 + [H]", "bond_dissociation_enthalpy_ev": 5.053}
{"substituent": "ethynyl", "molecule": "C#Cc1ccc2cc(C#C)oc2c1", "product": "C#Cc1[c]c2oc(C#C)cc2cc1 + [H]", "bond_dissociation_enthalpy_ev": 5.055}
{"substituent": "fluoro", "molecule": "C#Cc1ccc2cc(F)oc2c1", "product": "C#Cc1[c]c2oc(F)cc2cc1 + [H]", "bond_dissociation_enthalpy_ev": 5.058}
{"substituent": "methoxycarbonyl", "molecule": "C#Cc1ccc2cc(C(=O)OC)oc2c1", "product": "C#Cc1[c]c2oc(C(=O)OC)cc2cc1 + [H]", "bond_dissociation_enthalpy_ev": 5.058}
{"substituent": "chloro", "molecule": "C#Cc1ccc2cc(Cl)oc2c1", "product": "C#Cc1[c]c2oc(Cl)cc2cc1 + [H]", "bond_dissociation_enthalpy_ev": 5.058}
{"substituent": "bromo", "molecule": "C#Cc1ccc2cc(Br)oc2c1", "product": "C#Cc1[c]c2oc(Br)cc2cc1 + [H]", "bond_dissociation_enthalpy_ev": 5.059}
{"substituent": "formyl", "molecule": "C#Cc1ccc2cc(C=O)oc2c1", "product": "C#Cc1[c]c2oc(C=O)cc2cc1 + [H]", "bond_dissociation_enthalpy_ev": 5.059}
{"substituent": "carboxy", "molecule": "C#Cc1ccc2cc(C(=O)O)oc2c1", "product": "C#Cc1[c]c2oc(C(=O)O)cc2cc1 + [H]", "bond_dissociation_enthalpy_ev": 5.063}
{"substituent": "trifluoromethyl", "molecule": "C#Cc1ccc2cc(C(F)(F)F)oc2c1", "product": "C#Cc1[c]c2oc(C(F)(F)F)cc2cc1 + [H]", "bond_dissociation_enthalpy_ev": 5.067}
{"substituent": "methylsulfonyl", "molecule": "C#Cc1ccc2cc(S(C)(=O)=O)oc2c1", "product": "C#Cc1[c]c2oc(S(C)(=O)=O)cc2cc1 + [H]", "bond_dissociation_enthalpy_ev": 5.067}
{"substituent": "cyano", "molecule": "C#Cc1ccc2cc(C#N)oc2c1", "product": "C#Cc1[c]c2oc(C#N)cc2cc1 + [H]", "bond_dissociation_enthalpy_ev": 5.072}
{"substituent": "nitro", "molecule": "C#Cc1ccc2cc([N+](=O)[O-])oc2c1", "product": "C#Cc1[c]c2oc([N+](=O)[O-])cc2cc1 + [H]", "bond_dissociation_enthalpy_ev": 5.081}

## Deprotonation enthalpy

{"substituent": "nitro", "molecule": "C=CCCCCC[N+](=O)[O-]", "product": "C=CCCCC[CH-][N+](=O)[O-]", "deprotonation_enthalpy_ev": 15.374}
{"substituent": "formyl", "molecule": "C=CCCCCCC=O", "product": "C=CCCCC[CH-]C=O", "deprotonation_enthalpy_ev": 15.734}
{"substituent": "acetyl", "molecule": "C=CCCCCCC(C)=O", "product": "C=CCCCC[CH-]C(C)=O", "deprotonation_enthalpy_ev": 15.849}
{"substituent": "methylsulfonyl", "molecule": "C=CCCCCCS(C)(=O)=O", "product": "C=CCCCC[CH-]S(C)(=O)=O", "deprotonation_enthalpy_ev": 15.860}
{"substituent": "methoxycarbonyl", "molecule": "C=CCCCCCC(=O)OC", "product": "C=CCCCC[CH-]C(=O)OC", "deprotonation_enthalpy_ev": 15.933}
{"substituent": "carboxy", "molecule": "C=CCCCCCC(=O)O", "product": "C=CCCCC[CH-]C(=O)O", "deprotonation_enthalpy_ev": 15.951}
{"substituent": "carbamoyl", "molecule": "C=CCCCCCC(N)=O", "product": "C=CCCCC[CH-]C(N)=O", "deprotonation_enthalpy_ev": 16.161}
{"substituent": "cyano", "molecule": "C=CCCCCCC#N", "product": "C=CCCCC[CH-]C#N", "deprotonation_enthalpy_ev": 16.216}

## Proton affinity

{"substituent": "H", "molecule": "CPC=O", "product": "C[PH2+]C=O", "proton_affinity_ev": 8.587}
{"substituent": "vinyl", "molecule": "C=CCPC=O", "product": "C=CC[PH2+]C=O", "proton_affinity_ev": 8.652}
{"substituent": "carbamoyl", "molecule": "NC(=O)CPC=O", "product": "NC(=O)C[PH2+]C=O", "proton_affinity_ev": 8.823}
{"substituent": "4-methoxyphenyl", "molecule": "COc1ccc(CPC=O)cc1", "product": "COc1ccc(C[PH2+]C=O)cc1", "proton_affinity_ev": 8.877}
{"substituent": "trimethylsilyl", "molecule": "C[Si](C)(C)CPC=O", "product": "C[Si](C)(C)C[PH2+]C=O", "proton_affinity_ev": 8.976}
{"substituent": "2-oxopropyl", "molecule": "CC(=O)CCPC=O", "product": "CC(=O)CC[PH2+]C=O", "proton_affinity_ev": 9.160}